Deprotonation enthalpies of CC(C)c1cccc(C(C)(C)C)c1C(N)=O (calculated, isolated molecules, 298.15 K, from a machine-learned potential, ±0.6 kcal/mol):

ion formed: atom; deprotonation enthalpy (kcal/mol)
- CC(C)c1cccc(C(C)(C)C)c1C([NH-])=O: N; 350.9